## Conformers (calculated, gas phase, atoms numbered as in the SMILES, hydrogens last, machine-learned potential, ±0.1 kcal/mol)

### COc1ccc([C@@H]2C=C(c3ccncc3)C2)cc1

conformer: shape, ΔE (kcal/mol)
- 1: C1-O2-C3-C4 180°; C5-C6-C7-C8 43°; C8-C9-C10-C11 0°, 0.00
- 2: C1-O2-C3-C4 1°; C5-C6-C7-C8 43°; C8-C9-C10-C11 -1°, 0.13
- 3: C1-O2-C3-C4 -2°; C5-C6-C7-C8 28°; C8-C9-C10-C11 176°, 0.16

### CC(C)([C@@H]1NCC[C@@H]1C(N)=O)C(F)(F)F

- 1: C1-C2-C4-N5 45°; C7-C8-C9-N10 -49°; C8-C9-N10-H29 -26°; C1-C2-C12-F13 -61°; hydrogen bond N10-H···N5 2.14 Å, 0.00
- 2: C1-C2-C4-N5 -63°; C7-C8-C9-N10 126°; C8-C9-N10-H29 16°; C1-C2-C12-F13 -66°; hydrogen bond N5-H···O11 2.25 Å, 0.58
- 3: C1-C2-C4-N5 -59°; C7-C8-C9-N10 -56°; C8-C9-N10-H29 -25°; C1-C2-C12-F13 58°; hydrogen bond N10-H···N5 2.11 Å, 2.77
- 4: C1-C2-C4-N5 -56°; C7-C8-C9-N10 132°; C8-C9-N10-H29 175°; C1-C2-C12-F13 -59°, 3.64

### CC(C)([C@@H]1NCC[C@H]1C(N)=O)C(F)(F)F

- 1: C1-C2-C4-N5 -66°; C7-C8-C9-N10 -120°; C8-C9-N10-H29 -172°; C1-C2-C12-F13 50°, 0.00
- 2: C1-C2-C4-N5 -59°; C7-C8-C9-N10 -104°; C8-C9-N10-H29 3°; C1-C2-C12-F13 59°, 1.84
- 3: C1-C2-C4-N5 57°; C7-C8-C9-N10 -122°; C8-C9-N10-H29 -21°; C1-C2-C12-F13 -69°, 1.84

### C=CCC(=O)/C=C/COC(C)=O

- 1: C1-C2-C3-C4 130°; C2-C3-C4-O5 7°; C3-C4-C6-C7 -180°; C6-C7-C8-O9 1°; C7-C8-O9-C10 -179°, 0.00
- 2: C1-C2-C3-C4 -117°; C2-C3-C4-O5 -116°; C3-C4-C6-C7 -178°; C6-C7-C8-O9 1°; C7-C8-O9-C10 -88°, 0.09
- 3: C1-C2-C3-C4 -128°; C2-C3-C4-O5 -8°; C3-C4-C6-C7 2°; C6-C7-C8-O9 120°; C7-C8-O9-C10 79°, 0.21
- 4: C1-C2-C3-C4 125°; C2-C3-C4-O5 7°; C3-C4-C6-C7 -3°; C6-C7-C8-O9 -1°; C7-C8-O9-C10 -179°, 0.37
- 5: C1-C2-C3-C4 128°; C2-C3-C4-O5 3°; C3-C4-C6-C7 -1°; C6-C7-C8-O9 127°; C7-C8-O9-C10 175°, 0.70

### C=CCC(=O)/C=C\COC(C)=O

- 1: C1-C2-C3-C4 130°; C2-C3-C4-O5 5°; C3-C4-C6-C7 178°; C6-C7-C8-O9 178°; C7-C8-O9-C10 75°, 0.00
- 2: C1-C2-C3-C4 117°; C2-C3-C4-O5 112°; C3-C4-C6-C7 -178°; C6-C7-C8-O9 179°; C7-C8-O9-C10 -179°, 0.34
- 3: C1-C2-C3-C4 117°; C2-C3-C4-O5 107°; C3-C4-C6-C7 -174°; C6-C7-C8-O9 173°; C7-C8-O9-C10 177°, 0.38
- 4: C1-C2-C3-C4 111°; C2-C3-C4-O5 -116°; C3-C4-C6-C7 -177°; C6-C7-C8-O9 173°; C7-C8-O9-C10 75°, 0.46
- 5: C1-C2-C3-C4 115°; C2-C3-C4-O5 106°; C3-C4-C6-C7 -143°; C6-C7-C8-O9 125°; C7-C8-O9-C10 -78°, 0.93

### CCC[C@@H](N)Cc1ccccc1

- 1: C1-C2-C3-C4 174°; C2-C3-C4-N5 62°; C3-C4-N5-H21 178°; C3-C4-C6-C7 177°; C4-C6-C7-C8 101°, 0.00
- 2: C1-C2-C3-C4 58°; C2-C3-C4-N5 59°; C3-C4-N5-H21 179°; C3-C4-C6-C7 176°; C4-C6-C7-C8 102°, 0.40
- 3: C1-C2-C3-C4 -174°; C2-C3-C4-N5 174°; C3-C4-N5-H21 -178°; C3-C4-C6-C7 179°; C4-C6-C7-C8 99°, 0.40
- 4: C1-C2-C3-C4 -58°; C2-C3-C4-N5 -180°; C3-C4-N5-H21 -177°; C3-C4-C6-C7 179°; C4-C6-C7-C8 -79°, 0.87
- 5: C1-C2-C3-C4 176°; C2-C3-C4-N5 65°; C3-C4-N5-H21 180°; C3-C4-C6-C7 65°; C4-C6-C7-C8 -106°, 0.91